## Bond dissociation enthalpy by substituent (calculated, gas phase, 298.15 K, ±0.02 eV)

substituent: molecule; product; bond dissociation enthalpy (eV)
ethynyl: C#CC(CN)CC#N; C#C[C](CN)CC#N + [H]; 3.842
4-nitrophenyl: N#CCC(CN)c1ccc([N+](=O)[O-])cc1; N#CC[C](CN)c1ccc([N+](=O)[O-])cc1 + [H]; 3.868
4-pyridyl: N#CCC(CN)c1ccncc1; N#CC[C](CN)c1ccncc1 + [H]; 3.917
hydroxy: N#CCC(O)CN; N#CC[C](O)CN + [H]; 4.069
dimethylphosphino: CP(C)C(CN)CC#N; CP(C)[C](CN)CC#N + [H]; 4.106

trifluoromethyl: O=C(C1CO1)C(F)(F)F; O=C([C]1CO1)C(F)(F)F + [H]; 4.131
trimethylsilyl: C[Si](C)(C)C(=O)C1CO1; C[Si](C)(C)C(=O)[C]1CO1 + [H]; 4.170
methoxymethyl: COCC(=O)C1CO1; COCC(=O)[C]1CO1 + [H]; 4.200
ethynyl: C#CC(=O)C1CO1; C#CC(=O)[C]1CO1 + [H]; 4.226
2-hydroxyethyl: O=C(CCO)C1CO1; O=C(CCO)[C]1CO1 + [H]; 4.241

ethynyl: C#CC(CC1CC1)C(=O)O; C#CC([C]=O)CC1CC1 + [OH]; 4.726
methyl: CC(CC1CC1)C(=O)O; CC([C]=O)CC1CC1 + [OH]; 4.732
4-methylphenyl: Cc1ccc(C(CC2CC2)C(=O)O)cc1; Cc1ccc(C([C]=O)CC2CC2)cc1 + [OH]; 4.732
4-nitrophenyl: O=C(O)C(CC1CC1)c1ccc([N+](=O)[O-])cc1; O=[C]C(CC1CC1)c1ccc([N+](=O)[O-])cc1 + [OH]; 4.749
hydroxymethyl: O=C(O)C(CO)CC1CC1; O=[C]C(CO)CC1CC1 + [OH]; 4.751